**Computed bonds broken and formed (gas phase, 298.15 K, bond dissociation enthalpies in kcal/mol, ±0.5 kcal/mol)**

CC(=O)NC1(O)CS1 + chloromethane (CCl) -> N-methylacetamide (CNC(C)=O) + OC1(Cl)CS1; broken N-C in CC(=O)NC1(O)CS1 99.2, C-Cl in chloromethane (CCl) 83.6; formed N-C in N-methylacetamide (CNC(C)=O) 94.3, C-Cl in OC1(Cl)CS1 81.9; ΔH 182.8 - 176.2 = 6.6 kcal/mol